## Electron affinities of radicals (computed, gas phase, 298.15 K, ±0.5 kcal/mol)

{"radical": "[NH]c1cccc(O)n1", "anion": "[NH-]c1cccc(O)n1", "electron_affinity_kcal_per_mol": 48.0}
{"radical": "Nc1cccc([O])n1", "anion": "Nc1cccc([O-])n1", "electron_affinity_kcal_per_mol": 57.2}